Calculated bonds broken and formed (isolated molecules, 298.15 K, bond dissociation enthalpies in kcal/mol, from a machine-learned potential, ±0.5 kcal/mol):

CSCS(N)(=O)=O + CCl (chloromethane) → CSC (dimethyl sulfide) + NS(=O)(=O)CCl
Broken: S-C in CSCS(N)(=O)=O 75.5, C-Cl in CCl (chloromethane) 83.6
Formed: S-C in CSC (dimethyl sulfide) 72.8, C-Cl in NS(=O)(=O)CCl 81.8
ΔH = 159.1 - 154.6 = 4.5 kcal/mol